# Bond dissociation enthalpies, computed (isolated molecules, 298.15 K, ±0.03 eV)

## Nc1cc(O)ncn1

bond: radicals formed; bond dissociation enthalpy (eV)
- C-N: amino radical ([NH2]) + Oc1c[c]ncn1; 4.709
- C-O: Nc1c[c]ncn1 + hydroxyl radical ([OH]); 5.060
- N-H: [NH]c1cc(O)ncn1 + hydrogen atom ([H]); 4.373
- C-H: Nc1[c]c(O)ncn1 + hydrogen atom ([H]); 5.030
- O-H: Nc1cc([O])ncn1 + hydrogen atom ([H]); 4.481
- C-H: Nc1cc(O)n[c]n1 + hydrogen atom ([H]); 4.710

## Nc1cc(OC=Nc2ccccc2)c(S)c(OCB(O)O)c1F

- C-N: amino radical ([NH2]) + OB(O)COc1c(F)[c]cc(OC=Nc2ccccc2)c1S; 4.634
- C-O: Nc1c[c]c(S)c(OCB(O)O)c1F + [O]C=Nc1ccccc1; 3.403
- C-O: Nc1cc([O])c(S)c(OCB(O)O)c1F + [CH]=Nc1ccccc1; 2.858
- C-N: [N]=COc1cc(N)c(F)c(OCB(O)O)c1S + phenyl radical ([c]1ccccc1); 4.307
- C-S: Nc1cc(OC=Nc2ccccc2)[c]c(OCB(O)O)c1F + sulfanyl radical ([SH]); 3.662
- C-O: Nc1cc(OC=Nc2ccccc2)c(S)[c]c1F + [O]CB(O)O; 4.118
- C-O: Nc1cc(OC=Nc2ccccc2)c(S)c([O])c1F + [CH2]B(O)O; 2.170
- C-B: [CH2]Oc1c(F)c(N)cc(OC=Nc2ccccc2)c1S + O[B]O; 4.294
- B-O: Nc1cc(OC=Nc2ccccc2)c(S)c(OC[B]O)c1F + hydroxyl radical ([OH]); 6.392
- C-F: Nc1[c]c(OCB(O)O)c(S)c(OC=Nc2ccccc2)c1 + fluorine atom ([F]); 5.464
- N-H: [NH]c1cc(OC=Nc2ccccc2)c(S)c(OCB(O)O)c1F + hydrogen atom ([H]); 3.909
- C-H: Nc1[c]c(OC=Nc2ccccc2)c(S)c(OCB(O)O)c1F + hydrogen atom ([H]); 5.006
- C-H: Nc1cc(O[C]=Nc2ccccc2)c(S)c(OCB(O)O)c1F + hydrogen atom ([H]); 4.440
- C-H: Nc1cc(OC=Nc2[c]cccc2)c(S)c(OCB(O)O)c1F + hydrogen atom ([H]); 4.906
- C-H: Nc1cc(OC=Nc2c[c]ccc2)c(S)c(OCB(O)O)c1F + hydrogen atom ([H]); 4.878
- C-H: Nc1cc(OC=Nc2cc[c]cc2)c(S)c(OCB(O)O)c1F + hydrogen atom ([H]); 4.913
- S-H: Nc1cc(OC=Nc2ccccc2)c([S])c(OCB(O)O)c1F + hydrogen atom ([H]); 3.357
- C-H: Nc1cc(OC=Nc2ccccc2)c(S)c(O[CH]B(O)O)c1F + hydrogen atom ([H]); 3.959
- O-H: Nc1cc(OC=Nc2ccccc2)c(S)c(OCB([O])O)c1F + hydrogen atom ([H]); 4.907

## Nc1cc(S(=O)(=O)c2cc(Br)cc(C(F)(F)F)c2Cl)on1

- C-N: amino radical ([NH2]) + O=S(=O)(c1c[c]no1)c1cc(Br)cc(C(F)(F)F)c1Cl; 4.835
- C-S: Nc1c[c]on1 + O=[S](=O)c1cc(Br)cc(C(F)(F)F)c1Cl; 3.559
- C-S: Nc1cc([S](=O)=O)on1 + FC(F)(F)c1cc(Br)c[c]c1Cl; 3.478
- C-Br: Nc1cc(S(=O)(=O)c2c[c]cc(C(F)(F)F)c2Cl)on1 + bromine atom ([Br]); 3.537
- C-C: Nc1cc(S(=O)(=O)c2cc(Br)c[c]c2Cl)on1 + F[C](F)F; 4.636
- C-F: Nc1cc(S(=O)(=O)c2cc(Br)cc([C](F)F)c2Cl)on1 + fluorine atom ([F]); 5.157
- C-Cl: Nc1cc(S(=O)(=O)c2[c]c(C(F)(F)F)cc(Br)c2)on1 + chlorine atom ([Cl]); 4.032
- N-H: [NH]c1cc(S(=O)(=O)c2cc(Br)cc(C(F)(F)F)c2Cl)on1 + hydrogen atom ([H]); 4.183
- C-H: Nc1[c]c(S(=O)(=O)c2cc(Br)cc(C(F)(F)F)c2Cl)on1 + hydrogen atom ([H]); 5.322
- C-H: Nc1cc(S(=O)(=O)c2[c]c(Br)cc(C(F)(F)F)c2Cl)on1 + hydrogen atom ([H]); 5.059
- C-H: Nc1cc(S(=O)(=O)c2cc(Br)[c]c(C(F)(F)F)c2Cl)on1 + hydrogen atom ([H]); 5.009

## Nc1cc(S)nc(C(F)F)n1

- C-N: amino radical ([NH2]) + FC(F)c1n[c]cc(S)n1; 4.751
- C-S: Nc1c[c]nc(C(F)F)n1 + sulfanyl radical ([SH]); 3.755
- C-C: Nc1cc(S)n[c]n1 + F[CH]F; 4.383
- C-F: Nc1cc(S)nc([CH]F)n1 + fluorine atom ([F]); 4.687
- N-H: [NH]c1cc(S)nc(C(F)F)n1 + hydrogen atom ([H]); 4.404
- C-H: Nc1[c]c(S)nc(C(F)F)n1 + hydrogen atom ([H]); 4.988
- S-H: Nc1cc([S])nc(C(F)F)n1 + hydrogen atom ([H]); 3.851
- C-H: Nc1cc(S)nc([C](F)F)n1 + hydrogen atom ([H]); 4.128